Calculated conformers (isolated molecules, atoms numbered as in the SMILES, hydrogens last, ±0.1 kcal/mol):

CC(=O)/C=C\C(=O)OCC(F)(F)F:

conformer: shape | relative energy (kcal/mol)
1: C1-C2-C4-C5 82°; C4-C5-C6-O7 0°; C5-C6-O8-C9 178°; C6-O8-C9-C10 -102°; O8-C9-C10-F11 179° | 0.00
2: C1-C2-C4-C5 85°; C4-C5-C6-O7 -3°; C5-C6-O8-C9 -179°; C6-O8-C9-C10 -179°; O8-C9-C10-F11 61° | 0.02
3: C1-C2-C4-C5 -82°; C4-C5-C6-O7 1°; C5-C6-O8-C9 178°; C6-O8-C9-C10 -108°; O8-C9-C10-F11 60° | 0.44

C/C(=C/CO)c1ccc(F)cc1:

1: C2-C3-C4-O5 128°; C3-C4-O5-H19 -59°; C1-C2-C6-C7 -125° | 0.00
2: C2-C3-C4-O5 -95°; C3-C4-O5-H19 -54°; C1-C2-C6-C7 45° | 0.04
3: C2-C3-C4-O5 101°; C3-C4-O5-H19 169°; C1-C2-C6-C7 -48° | 0.23
4: C2-C3-C4-O5 9°; C3-C4-O5-H19 44°; C1-C2-C6-C7 -119° | 2.84

C/C(=C\CO)c1ccc(F)cc1:

1: C2-C3-C4-O5 124°; C3-C4-O5-H19 -57°; C1-C2-C6-C7 31° | 0.00
2: C2-C3-C4-O5 -70°; C3-C4-O5-H19 -48°; C1-C2-C6-C7 -148° | 0.53
3: C2-C3-C4-O5 68°; C3-C4-O5-H19 46°; C1-C2-C6-C7 30° | 0.72
4: C2-C3-C4-O5 -137°; C3-C4-O5-H19 -173°; C1-C2-C6-C7 -32° | 0.92
5: C2-C3-C4-O5 -123°; C3-C4-O5-H19 -172°; C1-C2-C6-C7 -144° | 1.30

CC[C@H](O)C(F)(F)F:

1: C1-C2-C3-O4 -64°; C2-C3-O4-H15 176°; C2-C3-C5-F6 -65° | 0.00
2: C1-C2-C3-O4 -175°; C2-C3-O4-H15 179°; C2-C3-C5-F6 -72° | 1.13
3: C1-C2-C3-O4 56°; C2-C3-O4-H15 173°; C2-C3-C5-F6 -58° | 1.42
4: C1-C2-C3-O4 -170°; C2-C3-O4-H15 -53°; C2-C3-C5-F6 178° | 2.03
5: C1-C2-C3-O4 -64°; C2-C3-O4-H15 73°; C2-C3-C5-F6 -179° | 2.27